# Geometry (calculated, isolated molecules, Å, at the energy minimum)

## CC[C@H]1C[C@@H]1/C=C/c1ccncc1, C12H15N

28
CC[C@H]1C[C@@H]1/C=C/c1ccncc1
H -0.0947 -3.8169 -0.4418
C 0.5739 -1.4113 -2.7029
H -0.1839 -5.1209 -2.5383
H 0.2781 -1.7625 0.7205
C 0.0298 -4.0601 -2.5688
C 0.5899 0.1345 -0.0946
C -0.7247 2.6620 2.4772
H 0.7151 0.7309 -0.9934
N 0.2314 -3.5380 -3.7795
C -2.1670 2.1755 2.4363
H -0.2161 2.2501 3.3523
H -0.3618 2.6400 0.3101
H 2.0162 2.2402 2.2435
H 0.6626 -1.8092 -4.8052
C 0.4089 -1.1891 -0.1915
H -2.6911 2.5952 1.5776
H -0.7001 3.7484 2.5878
H 0.8032 -0.3630 -2.8298
C 0.0412 2.2653 1.2439
C 0.6254 0.8722 1.1719
H 0.5118 0.2724 2.0664
C 0.3583 -1.9600 -1.4351
C 0.0814 -3.3268 -1.3899
H -2.2052 1.0899 2.3482
C 1.5229 2.0875 1.2945
H 2.1068 2.3567 0.4266
C 0.4984 -2.2271 -3.8203
H -2.7108 2.4640 3.3343

Rotational constants (GHz): 2.170, 0.282, 0.272

## CC[C@H]1C[C@@H]1/C=C\c1ccncc1, C12H15N

28
CC[C@H]1C[C@@H]1/C=C\c1ccncc1
H 0.1883 4.0554 -0.2098
C 0.0116 2.6522 -1.8337
C 0.5053 0.8031 0.9437
C -0.7725 -1.5436 -0.8205
C -1.9212 -2.1841 -1.2672
H -1.8367 -4.9868 0.3511
C -0.0324 2.9947 -0.3507
H -1.0403 2.8337 0.0401
C -0.3491 -3.4506 0.5309
H -0.5210 0.5363 0.7348
C 0.6992 1.9495 1.9150
H 1.0086 2.8220 -2.2405
H -0.5042 -0.5776 -1.2224
N -2.3117 -3.3933 -0.8569
C 0.0434 -2.1753 0.1195
H 2.0970 -2.2749 0.8058
H -2.5584 -1.7030 -1.9984
H 2.4652 -0.0269 1.3425
H 1.5520 1.8953 2.5757
C 0.9348 2.1720 0.4578
H 1.9710 2.2420 0.1482
H -0.1914 2.3795 2.3499
C -1.5187 -4.0036 0.0287
H -0.2371 1.6038 -1.9985
C 1.4809 -0.2949 0.9707
C 1.2815 -1.5807 0.6423
H 0.2468 -4.0022 1.2453
H -0.6910 3.2583 -2.4034

Rotational constants (GHz): 1.448, 0.428, 0.358

## CS[C@H]1CCCCC[C@H]1SC[C@H]1NCCN[C@@H]2CCC[C@@H]21, C17H32N2S2

53
CS[C@H]1CCCCC[C@H]1SC[C@H]1NCCN[C@@H]2CCC[C@@H]21
C 0.0528 -3.0243 -1.8756
H 0.7850 0.8508 3.5470
H 3.6670 3.1969 2.4916
H -3.2168 1.8920 1.2871
N -0.3131 3.5464 1.8816
H 1.3163 -0.9188 1.4725
C -1.3799 -2.8744 -2.4021
H -1.7938 -3.8659 -2.5882
S -0.6612 -1.8208 0.4716
S 0.2870 -4.6039 -0.9966
H 2.0083 3.2092 4.3041
H -1.2220 -0.0871 -4.4712
C 0.7891 1.4323 2.6201
H -0.1389 4.5383 1.9748
C 0.3457 2.8616 2.9948
H 2.9184 0.9410 2.6837
C -0.1140 0.7067 1.6237
H -1.9933 -2.4448 -1.6088
H -1.4102 -0.0555 -1.8171
H -1.2619 -2.6751 -4.5406
C -2.1325 2.0029 1.2365
H -2.0137 0.0380 1.6230
H -0.5335 -5.6567 -3.0150
H 2.3244 1.2341 1.0606
N -1.5310 0.8716 1.9375
C 0.3847 -5.6880 -2.4307
H -2.5914 -1.8227 -3.7980
H -2.2060 4.1279 1.2565
H 0.5218 -6.6992 -2.0548
C 1.6674 3.5500 3.3241
C -0.7232 -0.7503 -3.7629
H -0.3198 2.8315 3.8660
C 2.6181 3.0488 2.2400
C 0.6860 -0.5535 -1.6543
H 1.4579 -2.1815 -0.5110
C -1.7575 3.3336 1.8552
H -2.1867 3.3845 2.8659
C -1.5298 -2.0518 -3.6841
H 1.5289 -0.6673 -2.3452
H 0.0160 -1.1783 2.6282
C 0.4971 -1.8895 -0.9409
H 0.7573 -3.0417 -2.7142
C 0.2479 -0.7770 1.6396
H -0.3242 1.0372 -2.6459
H 1.2322 -5.4262 -3.0619
H 0.0929 1.1188 0.6275
H -1.8401 2.0154 0.1764
C 2.2440 1.5654 2.0973
H 1.5759 4.6367 3.3659
C -0.5102 -0.0176 -2.4369
H 1.0021 0.1801 -0.9122
H 0.2610 -0.9555 -4.1925
H 2.4188 3.5761 1.3079

Rotational constants (GHz): 0.499, 0.129, 0.120

## CS[C@H]1CCCCC[C@H]1SC[C@@H]1NCCN[C@H]2CCC[C@H]21, C17H32N2S2

53
CS[C@H]1CCCCC[C@H]1SC[C@@H]1NCCN[C@H]2CCC[C@H]21
S 1.1013 0.1503 -2.4839
N -2.2622 -3.4898 0.2376
H 1.0502 -3.8624 -0.4116
H 0.2717 -3.9080 1.1663
H -1.0876 -5.0582 -0.4653
H 3.1032 4.7265 0.8096
H 2.5651 2.7301 2.3433
H -5.1125 -0.2566 1.2863
C 2.0540 2.6484 -1.7245
H 0.3735 -1.5973 -0.6261
C -1.0849 -3.9663 -0.4811
H 2.0231 -0.3174 0.1122
H 0.9712 -0.4940 2.3207
H -1.1057 -3.6501 -1.5356
H 1.6125 3.8549 0.5577
C -4.1668 -1.9423 0.2495
C -2.9137 -0.2639 1.3649
H -1.6359 -0.3021 -0.3481
H 1.0442 3.0019 -1.5000
C 3.0485 3.5505 -0.9915
C 2.1616 1.1661 -1.3931
C -4.2489 -0.4763 0.6601
C -0.6090 -1.3798 1.1584
H 4.1161 1.0949 0.3264
H -4.8760 -2.2226 -0.5288
N 0.3616 -2.0408 0.2879
C 0.0445 -0.1768 1.8436
H 4.2049 2.9315 1.7716
H -0.8512 -2.0884 1.9565
H -0.8449 1.3894 -1.7548
H -2.6300 -2.0757 -1.2722
H 2.1924 2.7528 -2.8027
H -4.3056 0.1633 -0.2237
H 3.0395 4.5177 -1.4972
H -2.6645 0.7871 1.5105
H 3.1622 0.8354 -1.6901
C -1.9085 -0.9879 0.4591
H -2.9392 -0.7431 2.3489
H -4.3586 -2.5692 1.1242
H -0.2000 2.0268 -3.2939
H -3.0253 -4.1356 0.0866
H 3.3115 0.5869 1.7869
C 2.0275 0.7712 0.0849
C 0.2042 -3.4802 0.1640
C 3.2147 1.2530 0.9268
C -0.3958 1.1314 -2.7100
C 2.6987 3.7681 0.4797
H 4.0651 3.1602 -1.0967
C 3.1891 2.6900 1.4501
C -2.7079 -2.1637 -0.1787
H -1.0757 0.4908 -3.2689
S 0.4109 1.2527 0.7855
H -0.6127 0.2170 2.6191

Rotational constants (GHz): 0.455, 0.160, 0.156